# Isomers, computed (gas phase, 298.15 K)

## C8H9NO4 (±0.01 eV)

| isomer | ΔH relative to the lowest isomer listed (eV) |
| --- | --- |
| COC(=O)CC(=O)/C=C(\O)CC#N | 0.000 |
| COC(=O)CC(=O)/C=C(/O)CC#N | 0.408 |

## C5H8BrFO (±0.016 eV)

| isomer | ΔH relative to the lowest isomer listed (eV) |
| --- | --- |
| FCC[C@@H](Br)[C@@H]1CO1 | 1.193 |
| CC(=O)[C@@H](Br)CCF | 0.000 |

## C11H20O2S (±0.01 eV)

| isomer | ΔH relative to the lowest isomer listed (eV) |
| --- | --- |
| CS(=O)(=O)[C@]12CCCC[C@H]1CCCC2 | 0.000 |
| CS(=O)(=O)[C@]12CCCC[C@@H]1CCCC2 | 0.084 |

## C7H12F3NO2 (±0.02 eV)

| isomer | ΔH relative to the lowest isomer listed (eV) |
| --- | --- |
| OCCN1CCC[C@@H]1OC(F)(F)F | 1.235 |
| CCO[C@@H]1CNC[C@H]1OC(F)(F)F | 1.611 |
| ON[C@@H]1CCOCC[C@H]1C(F)(F)F | 2.814 |
| CCO[C@@]1(OC(F)(F)F)CCCN1 | 1.039 |
| FC(F)(F)OCO[C@@H]1CCCNC1 | 1.386 |
| FC(F)(F)O[C@@H]1CCNCOCC1 | 1.543 |
| CC(C)(C)[C@@H](NC(F)(F)F)C(=O)O | 0.000 |
| CC(C)COC(=O)[C@@H](N)C(F)(F)F | 0.566 |
| CO[C@@H]1NCCC[C@@H]1OC(F)(F)F | 1.341 |
| CC(C)[C@@H](N)C(=O)OCC(F)(F)F | 0.593 |